Electron affinities of radicals, calculated (gas phase, 298.15 K, machine-learned potential, ±0.5 kcal/mol)

| radical | anion | electron affinity (kcal/mol) |
| --- | --- | --- |
| C#Cn1cnc(N[O])c1 | C#Cn1cnc(N[O-])c1 | 22.2 |
| C#Cn1cnc(C[NH])n1 | C#Cn1cnc(C[NH-])n1 | 24.2 |
| C#Cn1cnc([N]O)c1 | C#Cn1cnc([N-]O)c1 | 27.9 |
| C#Cn1cncc1C[NH] | C#Cn1cncc1C[NH-] | 28.5 |
| C#Cn1cnc([NH])c1 | C#Cn1cnc([NH-])c1 | 32.3 |
| [C]#Cn1cnc(N)c1 | [C-]#Cn1cnc(N)c1 | 71.8 |
| [C]#Cn1cnc(C)c1 | [C-]#Cn1cnc(C)c1 | 75.2 |
| [C]#Cn1cnc(NO)c1 | [C-]#Cn1cnc(NO)c1 | 76.1 |
| [C]#Cn1cncc1CN | [C-]#Cn1cncc1CN | 81.3 |
| [C]#Cn1cnc(F)c1 | [C-]#Cn1cnc(F)c1 | 82.1 |